Computed geometry (isolated molecules, Å, at the energy minimum)

**CC(=O)[C@@H]1CC[C@@H](C(N)=O)CC1, C9H15NO2**

27
CC(=O)[C@@H]1CC[C@@H](C(N)=O)CC1 C9H15NO2
C 1.38 0.61 0.63
C 1.07 0.53 -0.86
C -0.44 0.57 -1.11
H 1.03 1.57 1.02
C -3.15 -1.18 -1.86
O 3.52 -0.44 0.39
C -1.15 -0.56 -0.36
C 2.87 0.48 0.86
H -2.50 -1.00 -2.71
H 0.86 -0.44 2.46
H -1.34 -1.29 1.66
H -3.13 -2.25 -1.66
C 0.66 -0.51 1.39
O -3.38 0.19 0.07
H 1.49 -0.39 -1.25
H 1.07 -1.47 1.05
C -2.64 -0.46 -0.64
H 1.55 1.36 -1.38
H -0.63 0.50 -2.18
H 4.42 1.39 1.82
H -1.27 0.45 1.52
C -0.84 -0.47 1.13
H 2.90 2.20 2.00
H -0.85 1.52 -0.78
H -0.79 -1.51 -0.75
N 3.44 1.45 1.62
H -4.16 -0.87 -2.08

Rotational constants (GHz): 2.480, 0.433, 0.413

**CC(=O)COC(=O)NCCl, C5H8ClNO3**

18
CC(=O)COC(=O)NCCl C5H8ClNO3
H -2.40 -1.77 1.46
C -1.00 -0.16 0.10
C 0.78 0.76 -1.06
N -2.13 0.15 0.81
H 0.76 -0.09 -1.74
H 3.97 0.28 0.20
C 3.20 0.14 -0.56
O -0.52 -1.26 -0.01
H -2.49 1.08 0.70
C 1.86 0.56 -0.01
H -3.57 -0.56 2.10
H 0.99 1.66 -1.63
O 1.64 0.73 1.16
O -0.49 0.96 -0.47
H 3.15 -0.92 -0.81
C -2.99 -0.88 1.24
H 3.45 0.68 -1.46
Cl -4.20 -1.37 -0.01

Rotational constants (GHz): 3.532, 0.456, 0.450

**CC(=O)Oc1cocc1C1CC1, C9H10O3**

22
CC(=O)Oc1cocc1C1CC1 C9H10O3
O -0.98 -1.31 2.42
O -0.17 1.35 0.18
C -0.79 -1.94 1.23
H -0.74 -0.78 -1.88
C 1.30 -1.54 -1.57
H -0.92 -3.01 1.23
C 0.32 -2.68 -1.59
H -0.89 0.67 3.05
C -0.46 0.22 0.90
H -0.56 3.68 -0.94
C -0.46 -1.06 0.25
C -0.14 -1.32 -1.16
H 1.62 -1.13 -2.51
O -0.34 2.69 1.98
C 0.21 3.63 -0.17
H 1.16 3.41 -0.66
C -0.13 2.55 0.81
H 0.43 -3.44 -0.82
H 0.27 4.58 0.35
H -0.01 -3.05 -2.54
C -0.78 0.02 2.21
H 2.03 -1.52 -0.78

Rotational constants (GHz): 1.473, 0.678, 0.482

**OCCC#Cc1ccccc1, C10H10O**

21
OCCC#Cc1ccccc1 C10H10O
H 0.81 2.83 -3.12
H 1.72 0.93 1.35
C 1.02 2.42 -2.14
C -1.49 -3.11 1.44
H 3.30 2.55 0.36
H -2.17 -3.86 1.83
C 1.53 1.35 0.37
C -2.21 -1.77 1.31
C 0.38 0.96 -0.32
C 2.41 2.26 -0.19
H -0.65 -3.00 2.15
H 2.85 3.51 -1.88
C 0.13 1.51 -1.59
H -0.48 -2.91 -0.19
H -0.76 1.21 -2.12
C -1.32 -0.76 0.75
C -0.54 0.02 0.26
H -2.56 -1.45 2.30
H -3.08 -1.89 0.67
O -1.04 -3.59 0.20
C 2.16 2.80 -1.44

Rotational constants (GHz): 3.142, 0.435, 0.424

**C=CNC(=S)NP(C)C, C5H11N2PS**

20
C=CNC(=S)NP(C)C C5H11N2PS
H -1.06 2.80 -0.28
C -1.46 -2.52 0.87
H 2.70 1.85 -0.52
C -0.05 -0.59 1.35
H 2.69 0.23 -1.27
H -1.36 -2.77 1.92
N 0.53 0.51 0.77
H -2.27 -2.97 -1.03
P 0.43 1.00 -0.87
H 0.63 3.27 0.03
H 1.06 1.04 1.44
C -0.04 2.75 -0.66
C -2.18 -3.24 0.01
H -0.84 -1.06 -0.46
H -0.01 3.25 -1.63
N -0.79 -1.36 0.51
S 0.16 -0.90 2.97
H 2.31 1.66 -2.24
C 2.21 1.21 -1.26
H -2.68 -4.13 0.35

Rotational constants (GHz): 1.607, 0.668, 0.537

**O=C1NC(=O)[C@H](Oc2ccccc2)[C@H]1CCO, C12H13NO4**

30
O=C1NC(=O)[C@H](Oc2ccccc2)[C@H]1CCO C12H13NO4
C -1.43 -3.83 -1.59
C 1.79 2.31 1.05
C 2.12 0.04 0.69
C -0.09 -2.35 -0.21
H -0.75 -4.29 0.39
O 0.51 -0.18 -1.15
C -1.41 -2.88 -2.61
H -1.79 1.12 1.30
C 0.72 1.89 0.05
C -0.11 -1.40 -1.23
O -0.52 1.96 2.61
H -0.75 -0.91 -3.21
C -0.76 -3.56 -0.40
H -2.20 2.78 1.70
H 1.12 2.16 -0.93
H -1.92 -3.08 -3.54
H -1.94 -4.77 -1.73
C -0.61 2.60 0.26
H -0.40 3.66 0.35
H -0.12 2.81 2.81
O 1.95 3.40 1.53
C 0.74 0.37 0.12
N 2.59 1.21 1.27
H 0.47 -2.18 0.69
O 2.70 -1.02 0.68
H 0.00 -0.00 0.84
C -0.76 -1.67 -2.43
C -1.36 2.11 1.48
H -1.24 2.46 -0.63
H 3.43 1.24 1.83

Rotational constants (GHz): 0.912, 0.287, 0.258